## Calculated tautomeric equilibria (gas phase, 298.15 K, ±0.016 to 0.04 eV)

| tautomer A | tautomer B | ΔH (A to B) (eV) | ΔG (A to B) (eV) |
| --- | --- | --- | --- |
| NCCN=C(O)c1ccccc1 | NCCNC(=O)c1ccccc1 | -0.454 | -0.494 |
| C=COC(O)=CCOC | C=COC(=O)CCOC | -0.993 | -1.004 |
| N=C(O)N1CCC(CN)CC1 | NCC1CCN(C(N)=O)CC1 | -0.655 | -0.651 |
| CC(COc1ncccc1B(O)O)N1CCc2c1cc[nH]c2=S | CC(COc1ncccc1B(O)O)N1CCc2c1ccnc2S | 0.118 | 0.113 |
| N=C(O)C1=CC(=C(O)O)N=N1 | NC(=O)c1cc(C(=O)O)n[nH]1 | -1.796 | -1.834 |
| NC(=O)c1cc(C(=O)O)[nH]n1 | NC(=O)c1cc(C(=O)O)n[nH]1 | 0.084 | 0.080 |
| N=C(O)c1cc(C(=O)O)n[nH]1 | NC(=O)c1cc(C(=O)O)n[nH]1 | -0.563 | -0.593 |
| NC(O)=C1C=C(C(=O)O)N=N1 | NC(=O)c1cc(C(=O)O)n[nH]1 | -1.069 | -1.093 |
| C=C(O)Oc1cccc(S(C)(=O)=O)c1 | CC(=O)Oc1cccc(S(C)(=O)=O)c1 | -1.090 | -1.114 |
| C#CC1=NCC(=O)C=C1 | C#Cc1ccc(O)cn1 | -0.814 | -0.782 |
| COC(=O)C1C=C(O)N(C)CC1 | COC(=O)C1CCN(C)C(=O)C1 | -0.967 | -0.993 |
| COC(O)=C1C=C(O)N(C)CC1 | COC(=O)C1CCN(C)C(=O)C1 | -1.988 | -1.995 |
| COC(O)=C1CCN(C)C(=O)C1 | COC(=O)C1CCN(C)C(=O)C1 | -1.174 | -1.158 |
| O=C1OC([NH+]([O-])O)=CC1C1CC1 | O=C1OC([N+](=O)[O-])CC1C1CC1 | -1.665 | -1.649 |
| O=[N+]([O-])C1CC(C2CC2)=C(O)O1 | O=C1OC([N+](=O)[O-])CC1C1CC1 | -0.974 | -0.975 |
| [O-][N+](O)=C1CC(C2CC2)=C(O)O1 | O=C1OC([N+](=O)[O-])CC1C1CC1 | -1.606 | -1.593 |
| [O-][NH+](O)c1cc(C2CC2)c(O)o1 | O=C1OC([N+](=O)[O-])CC1C1CC1 | -2.077 | -2.045 |
| CCC=C(O)c1cccc(S(C)(=O)=O)c1 | CCCC(=O)c1cccc(S(C)(=O)=O)c1 | -0.457 | -0.459 |
| OC=CNc1cccc(Cl)c1 | O=CCNc1cccc(Cl)c1 | -0.250 | -0.260 |
| OCC=Nc1cccc(Cl)c1 | O=CCNc1cccc(Cl)c1 | -0.207 | -0.209 |
| OC=C1CCC(O)=N1 | O=CC1CCC(=O)N1 | -0.547 | -0.555 |
| O=CC1CC=C(O)N1 | O=CC1CCC(=O)N1 | -1.048 | -1.062 |
| O=CC1CCC(O)=N1 | O=CC1CCC(=O)N1 | -0.438 | -0.440 |